## Bonds broken and formed, computed (gas phase, 298.15 K, bond dissociation enthalpies in kJ/mol, ±2 kJ/mol)

C#CC(C)OS(C)(=O)=O + N → CN + C#CCOS(C)(=O)=O: ΔH 61.9 kJ/mol
  broken: C-C in C#CC(C)OS(C)(=O)=O 338.0, N-H in N 448.6
  formed: C-N in CN 352.4, C-H in C#CCOS(C)(=O)=O 372.3

CC(Br)OS(C)(=O)=O + N → CN + CS(=O)(=O)OCBr: ΔH 82.6 kJ/mol
  broken: C-C in CC(Br)OS(C)(=O)=O 391.4, N-H in N 448.6
  formed: C-N in CN 352.4, C-H in CS(=O)(=O)OCBr 405.0

CC(CO)OS(C)(=O)=O + S → CC(CS)OS(C)(=O)=O + O: ΔH -29.4 kJ/mol
  broken: C-O in CC(CO)OS(C)(=O)=O 406.9, S-H in S 380.5
  formed: C-S in CC(CS)OS(C)(=O)=O 320.4, O-H in O 496.4